# Vibrations, computed (isolated molecules, harmonic)

## C[C@@]1(CCO)CN[C@@](/C=N\O)(OC(F)(F)F)O1, C8H13F3N2O4

Harmonic vibrations (cm^-1): 33, 44, 58, 61, 87, 108, 131, 166, 198, 233, 247, 257, 281, 305, 330, 361, 377, 400, 401, 433, 444, 448, 502, 525, 530, 578, 592, 633, 680, 688, 747, 804, 832, 851, 865, 897, 912, 918, 952, 964, 979, 997, 1034, 1057, 1104, 1113, 1144, 1155, 1181, 1196, 1215, 1230, 1246, 1262, 1285, 1306, 1323, 1333, 1369, 1386, 1396, 1406, 1421, 1452, 1466, 1472, 1497, 1506, 1528, 1532, 1711, 3012, 3020, 3035, 3050, 3090, 3098, 3103, 3131, 3148, 3211, 3613, 3816, 3842
Zero-point energy: 606.1 kJ/mol
Entropy at 298.15 K (vibrations below 60 cm^-1 counted as 60): 544.7 J/(mol K)
Rotational constants (GHz): 0.622, 0.402, 0.318

## C[C@@]1(CCO)CN[C@](/C=N/O)(OC(F)(F)F)O1, C8H13F3N2O4

Harmonic vibrations (cm^-1): 40, 44, 56, 72, 104, 114, 174, 189, 202, 219, 231, 245, 257, 311, 324, 348, 360, 385, 425, 428, 438, 468, 506, 538, 562, 598, 633, 651, 658, 707, 750, 780, 838, 858, 890, 897, 939, 955, 970, 990, 1005, 1021, 1054, 1070, 1100, 1110, 1143, 1167, 1193, 1202, 1206, 1238, 1251, 1269, 1279, 1298, 1315, 1341, 1376, 1407, 1416, 1418, 1441, 1457, 1470, 1481, 1496, 1505, 1516, 1524, 1704, 3027, 3030, 3044, 3050, 3080, 3102, 3122, 3126, 3134, 3164, 3548, 3700, 3836
Zero-point energy: 607.6 kJ/mol
Entropy at 298.15 K (vibrations below 60 cm^-1 counted as 60): 539.3 J/(mol K)
Rotational constants (GHz): 0.606, 0.414, 0.293